Distorted molecules, calculated positions (Å) and forces (eV/Å, ±0.009). Atoms in the order of the SMILES, hydrogens last

**C=CC[C@@H](Cl)CCOc1ccccc1**

Energy above the relaxed shape: 0.459 eV

C1: at (-0.544, 0.873, -5.335); force (0.581, -1.810, 1.247)
C2: at (0.092, 0.936, -4.152); force (-0.645, 2.345, -0.749)
C3: at (0.511, -0.199, -3.365); force (0.508, -1.050, 2.266)
C4: at (-0.120, -0.230, -1.913); force (1.220, -0.108, -0.914)
Cl5: at (-1.856, -0.492, -2.040); force (-0.734, 0.022, -0.069)
C6: at (0.485, -1.371, -1.087); force (1.162, 1.202, 0.992)
C7: at (0.039, -1.310, 0.372); force (-0.019, -0.887, -0.116)
O8: at (0.511, -0.095, 0.915); force (-0.208, 0.362, 0.565)
C9: at (0.165, 0.170, 2.236); force (0.436, -1.258, -1.646)
C10: at (0.642, 1.364, 2.735); force (0.479, 1.160, -1.169)
C11: at (0.383, 1.724, 4.026); force (0.910, 0.999, 0.209)
C12: at (-0.274, 0.874, 4.863); force (-0.875, -0.896, 1.595)
C13: at (-0.714, -0.330, 4.378); force (-0.851, -1.902, -1.316)
C14: at (-0.519, -0.745, 3.015); force (0.397, 2.343, 2.341)
H15: at (-0.837, 1.736, -5.851); force (-0.389, 0.892, -0.668)
H16: at (-0.780, -0.131, -5.726); force (0.098, 0.739, -0.064)
H17: at (0.264, 1.951, -3.695); force (-0.050, -1.071, -0.537)
H18: at (1.599, -0.189, -3.167); force (-0.311, 0.123, -0.225)
H19: at (0.287, -1.150, -3.838); force (-0.114, -0.113, -0.178)
H20: at (0.019, 0.751, -1.419); force (-0.005, -0.621, -0.203)
H21: at (0.289, -2.340, -1.500); force (-0.464, -0.447, -0.344)
H22: at (1.602, -1.284, -1.060); force (-0.785, 0.187, -0.227)
H23: at (0.472, -2.178, 0.927); force (-0.299, 0.546, -0.293)
H24: at (-1.058, -1.361, 0.427); force (0.235, 0.011, 0.100)
H25: at (1.191, 2.044, 2.052); force (-0.414, -0.637, 0.539)
H26: at (0.775, 2.642, 4.425); force (0.024, 0.277, -0.103)
H27: at (-0.452, 1.085, 5.925); force (0.144, 0.168, -0.605)
H28: at (-1.286, -1.039, 4.988); force (0.370, 0.457, 0.039)
H29: at (-0.870, -1.674, 2.689); force (-0.400, -1.035, -0.466)

**O=CC[C@@H](O)c1ccncc1**

Energy above the relaxed shape: 4.445 eV

O1: at (-0.339, 1.914, 3.105); force (4.590, 8.934, 2.311)
C2: at (-0.996, 1.037, 2.911); force (-2.095, -10.236, -2.782)
C3: at (-0.638, 0.116, 1.672); force (-6.495, 3.060, -3.196)
C4: at (0.047, 0.879, 0.512); force (4.035, -2.613, 5.524)
O5: at (1.429, 1.084, 1.141); force (-0.632, -3.096, -5.246)
C6: at (0.277, 0.061, -0.638); force (-5.945, 1.435, -1.231)
C7: at (-0.827, -0.125, -1.638); force (0.944, 2.752, 4.052)
C8: at (-0.605, -0.880, -2.676); force (-4.659, -1.514, -3.929)
N9: at (0.431, -1.685, -3.019); force (-0.039, 0.100, -1.164)
C10: at (1.417, -1.475, -2.274); force (0.567, 2.696, 6.087)
C11: at (1.327, -0.573, -0.884); force (8.811, -5.945, -3.854)
H12: at (-1.602, 0.495, 3.647); force (-0.934, 0.503, 0.258)
H13: at (-1.798, -0.101, 1.184); force (2.688, 0.130, 1.317)
H14: at (-0.235, -0.825, 1.797); force (1.043, -1.758, 0.802)
H15: at (-0.328, 1.761, 0.232); force (-1.801, 3.513, -0.535)
H16: at (1.460, 1.637, 1.837); force (-0.762, 3.059, 3.521)
H17: at (-1.767, 0.444, -1.434); force (0.849, -0.753, -0.632)
H18: at (-1.533, -0.967, -3.363); force (1.747, -0.019, 0.840)
H19: at (2.353, -1.939, -2.222); force (1.116, -1.123, -1.051)
H20: at (2.382, -0.705, -0.308); force (-3.028, 0.877, -1.094)

**O=C(O)[C@@H](CO)Nc1cccs1**

Energy above the relaxed shape: 1.837 eV

O1: at (0.992, 1.268, -1.896); force (-0.291, -0.416, -0.041)
C2: at (0.888, 1.545, -0.729); force (0.193, 0.678, -0.350)
O3: at (1.790, 2.347, -0.123); force (1.599, 0.439, -1.643)
C4: at (-0.280, 1.122, 0.177); force (5.301, 4.080, 4.318)
C5: at (-1.177, 2.327, 0.460); force (-1.126, -0.272, -5.486)
O6: at (-2.138, 2.016, 1.310); force (-3.317, -3.217, 2.139)
N7: at (-0.842, -0.021, -0.206); force (-5.404, 1.267, -4.440)
C8: at (-0.355, -1.216, 0.046); force (4.229, -4.648, -2.142)
C9: at (0.436, -2.060, -0.872); force (-2.620, 2.188, 1.954)
C10: at (0.854, -3.231, -0.264); force (0.508, -0.695, -0.111)
C11: at (0.534, -3.291, 1.081); force (0.978, -0.414, -0.898)
S12: at (-0.259, -1.905, 1.568); force (-1.076, 0.305, 1.701)
H13: at (2.493, 2.578, -0.854); force (-1.986, -0.657, 1.946)
H14: at (0.248, 1.022, 1.225); force (-0.916, -0.329, -1.723)
H15: at (-1.710, 2.630, -0.576); force (1.287, -0.419, 1.473)
H16: at (-0.693, 3.197, 0.779); force (1.219, 0.975, 0.548)
H17: at (-2.509, 1.093, 1.050); force (0.946, 2.328, 0.665)
H18: at (-1.173, 0.154, -1.227); force (0.641, -1.130, 2.141)
H19: at (0.523, -1.748, -1.882); force (0.266, -0.033, -0.741)
H20: at (1.434, -3.971, -0.822); force (-0.277, 0.104, 0.509)
H21: at (0.902, -4.002, 1.794); force (-0.153, -0.137, 0.182)